Calculated conformers of O=C(/C=C(/O)C(F)F)CCF (isolated molecules, atoms numbered as in the SMILES, hydrogens last, machine-learned potential, ±0.1 kcal/mol)

conformer: shape | ΔE (kcal/mol)
1: O1-C2-C3-C4 -4°; C3-C4-O5-H13 173°; C3-C4-C6-F7 89°; O1-C2-C9-C10 2°; C2-C9-C10-F11 -180° | 0.00
2: O1-C2-C3-C4 6°; C3-C4-O5-H13 -172°; C3-C4-C6-F7 -90°; O1-C2-C9-C10 -23°; C2-C9-C10-F11 -72° | 0.19
3: O1-C2-C3-C4 -9°; C3-C4-O5-H13 172°; C3-C4-C6-F7 -154°; O1-C2-C9-C10 -55°; C2-C9-C10-F11 -69° | 0.71
4: O1-C2-C3-C4 10°; C3-C4-O5-H13 -172°; C3-C4-C6-F7 -93°; O1-C2-C9-C10 83°; C2-C9-C10-F11 67° | 0.82

18
O=C(/C=C(/O)C(F)F)CCF conformer 1, 0.00 kcal/mol
O -1.275 -0.341 -0.272
C -0.236 -0.287 0.366
C 0.932 0.508 -0.037
C 1.013 1.208 -1.180
O 2.117 1.920 -1.455
C -0.091 1.297 -2.210
F -0.904 2.334 -1.912
F 0.488 1.591 -3.416
C -0.076 -1.059 1.654
C -1.300 -1.881 1.976
F -1.081 -2.554 3.171
H 1.786 0.533 0.626
H 2.050 2.267 -2.351
H -0.678 0.394 -2.303
H 0.804 -1.701 1.579
H 0.128 -0.351 2.461
H -1.496 -2.621 1.204
H -2.181 -1.256 2.096

18
O=C(/C=C(/O)C(F)F)CCF conformer 2, 0.19 kcal/mol
O -0.465 1.254 -0.287
C -0.555 0.051 -0.121
C 0.592 -0.864 -0.164
C 1.870 -0.465 -0.273
O 2.857 -1.374 -0.319
C 2.310 0.977 -0.383
F 2.356 1.337 -1.685
F 3.594 1.056 0.087
C -1.906 -0.602 0.108
C -2.930 0.364 0.643
F -2.622 0.662 1.964
H 0.407 -1.927 -0.091
H 3.704 -0.915 -0.271
H 1.684 1.671 0.162
H -1.809 -1.457 0.777
H -2.241 -0.990 -0.858
H -3.928 -0.072 0.629
H -2.918 1.295 0.083

18
O=C(/C=C(/O)C(F)F)CCF conformer 3, 0.71 kcal/mol
O -1.063 -0.961 -0.212
C 0.056 -0.497 -0.361
C 0.429 0.863 0.037
C -0.453 1.790 0.448
O -0.025 3.008 0.817
C -1.944 1.568 0.555
F -2.554 2.787 0.413
F -2.255 1.127 1.793
C 1.136 -1.351 -1.002
C 1.292 -2.660 -0.266
F 1.845 -2.412 0.984
H 1.471 1.147 -0.004
H -0.789 3.577 0.960
H -2.339 0.882 -0.183
H 2.092 -0.833 -1.048
H 0.812 -1.565 -2.022
H 1.963 -3.336 -0.794
H 0.324 -3.133 -0.115

18
O=C(/C=C(/O)C(F)F)CCF conformer 4, 0.82 kcal/mol
O -0.681 -0.407 1.408
C -0.060 0.334 0.662
C -0.037 0.189 -0.797
C -0.844 -0.639 -1.481
O -0.743 -0.724 -2.818
C -1.885 -1.534 -0.853
F -1.356 -2.756 -0.622
F -2.886 -1.714 -1.771
C 0.769 1.460 1.248
C 2.122 0.946 1.692
F 2.855 0.553 0.579
H 0.670 0.783 -1.359
H -1.473 -1.256 -3.154
H -2.305 -1.144 0.064
H 0.242 1.834 2.124
H 0.907 2.272 0.535
H 2.016 0.080 2.343
H 2.689 1.724 2.200